Reaction enthalpies from bond strengths, calculated (gas phase, 298.15 K, bond dissociation enthalpies in kJ/mol, from a machine-learned potential, ±2 kJ/mol):

C=CCC[SiH2]CF + chlorine, ClCl -> C=CCC(Cl)[SiH2]CF + hydrogen chloride, Cl; broken C-H in C=CCC[SiH2]CF 409.3, Cl-Cl in chlorine, ClCl 242.0; formed C-Cl in C=CCC(Cl)[SiH2]CF 337.8, H-Cl in hydrogen chloride, Cl 431.1; ΔH 651.3 - 768.9 = -117.6 kJ/mol

CC(=O)NC#[N+][O-] + methane, C -> ethane, CC + O=CNC#[N+][O-]; broken C-C in CC(=O)NC#[N+][O-] 380.3, C-H in methane, C 438.0; formed C-C in ethane, CC 376.5, C-H in O=CNC#[N+][O-] 397.6; ΔH 818.3 - 774.1 = 44.2 kJ/mol